# Reaction thermochemistry, computed (gas phase, 298.15 K, from a machine-learned potential, ±0.5 kcal/mol)

reaction: type; heat of reaction (kcal/mol)
BCS(C)(=O)=O + ClCl → BCS(=O)(=O)CCl + Cl: chlorination of a saturated carbon; -23.3
BCS(C)(=O)=O + ClCl → BC(Cl)S(C)(=O)=O + Cl: chlorination of a saturated carbon; -24.4
BCS(C)=O + ClCl → BC(Cl)S(C)=O + Cl: chlorination of a saturated carbon; -25.0
BCS(C)=O + ClCl → BCS(=O)CCl + Cl: chlorination of a saturated carbon; -29.2
BCSC + OO → BCS(C)=O + O: oxidation of the sulfur atom with hydrogen peroxide; -53.0
BC[SiH3] + ClCl → BC([SiH3])Cl + Cl: chlorination of a saturated carbon; -24.3
BC[Si](C)(C)C + ClCl → BC(Cl)[Si](C)(C)C + Cl: chlorination of a saturated carbon; -25.9
BC[Si](C)(C)C + ClCl → BC[Si](C)(C)CCl + Cl: chlorination of a saturated carbon; -26.5
BCc1ccc(C)cc1 + ClCl → BCc1ccc(C)cc1Cl + Cl: chlorination of the aromatic ring; -31.7
BCc1ccc(C)cc1 + ClCl → BCc1ccc(CCl)cc1 + Cl: chlorination of a saturated carbon; -27.1
BCc1ccc(C)cc1 + ClCl → BC(Cl)c1ccc(C)cc1 + Cl: chlorination of a saturated carbon; -27.7
BCc1ccc(C)cc1 + C → BC + Cc1ccc(C)cc1: exchange of groups with methane; 2.0